Conformers (calculated, gas phase, atoms numbered as in the SMILES, hydrogens last, ±0.4 kJ/mol)

OB(O)C#CC[SiH3]

conformer: shape | energy above the lowest (kJ/mol)
1: H8-O1-B2-O3 0°; O1-B2-O3-H9 180° | 0.00
2: H8-O1-B2-O3 0°; O1-B2-O3-H9 180° | 0.10
3: H8-O1-B2-O3 0°; O1-B2-O3-H9 180° | 1.50
4: H8-O1-B2-O3 0°; O1-B2-O3-H9 0° | 16.99

14
OB(O)C#CC[SiH3] conformer 1, 0.00 kJ/mol
O -1.3782 0.6214 -3.0063
B -0.9166 1.2977 -1.9249
O -1.2496 2.6146 -1.7836
C -0.0450 0.5695 -0.8983
C 0.6529 0.0140 -0.0753
C 1.4197 -0.7102 0.9229
Si 0.2659 -1.6053 2.1158
H -1.9148 1.1848 -3.5683
H -0.8798 3.0013 -0.9902
H 2.0608 -0.0314 1.4870
H 2.0650 -1.4469 0.4414
H -0.5873 -2.5383 1.3616
H 1.0785 -2.3515 3.0963
H -0.5716 -0.6199 2.8219

14
OB(O)C#CC[SiH3] conformer 2, 0.10 kJ/mol
O 1.0830 -2.2579 -2.4117
B 1.3139 -1.7854 -1.1617
O 2.5121 -2.0612 -0.5667
C 0.2386 -0.9583 -0.4517
C -0.5905 -0.3094 0.1521
C -1.5468 0.5294 0.8535
Si -0.9232 2.3068 0.9314
H 1.8369 -2.7503 -2.7438
H 2.5795 -1.6842 0.3103
H -1.6981 0.1633 1.8704
H -2.5151 0.5084 0.3509
H -0.7671 2.8359 -0.4341
H -1.8986 3.1286 1.6738
H 0.3754 2.3344 1.6274

14
OB(O)C#CC[SiH3] conformer 3, 1.50 kJ/mol
O 3.4960 0.2064 0.8479
B 2.5154 -0.0439 -0.0547
O 2.8682 -0.4593 -1.3071
C 1.0482 0.1447 0.3459
C -0.1204 0.2914 0.6372
C -1.5353 0.4445 0.9380
Si -2.5923 -0.2287 -0.4680
H 4.3646 0.0498 0.4707
H 2.1075 -0.6128 -1.8672
H -1.7707 1.4985 1.0956
H -1.7805 -0.0800 1.8630
H -2.2932 0.5181 -1.7028
H -2.2872 -1.6564 -0.6685
H -4.0204 -0.0724 -0.1300

14
OB(O)C#CC[SiH3] conformer 4, 16.99 kJ/mol
O 1.8388 -1.6507 2.1258
B 1.6806 -1.5386 0.7746
O 2.1790 -2.4251 -0.1357
C 0.8932 -0.3411 0.2466
C 0.2804 0.6182 -0.1724
C -0.5175 1.7252 -0.6687
Si -2.3341 1.2338 -0.7671
H 2.3411 -2.4146 2.4105
H 2.6592 -3.1630 0.2411
H -0.1781 2.0265 -1.6611
H -0.4208 2.5908 -0.0113
H -2.8208 0.8751 0.5762
H -3.1123 2.3781 -1.2822
H -2.4887 0.0854 -1.6763

C#C[C@H]1CO[C@@H](CO)C1

1: O5-C6-C7-O8 57°; C6-C7-O8-H17 -57° | 0.00
2: O5-C6-C7-O8 -59°; C6-C7-O8-H17 50° | 0.40
3: O5-C6-C7-O8 -179°; C6-C7-O8-H17 175° | 9.58
4: O5-C6-C7-O8 -180°; C6-C7-O8-H17 73° | 10.56
5: O5-C6-C7-O8 -177°; C6-C7-O8-H17 -72° | 11.00

19
C#C[C@H]1CO[C@@H](CO)C1 conformer 1, 0.00 kJ/mol
C 0.7297 0.1474 -3.5419
C 0.8533 0.1853 -2.3435
C 0.9777 0.2402 -0.8937
C 0.2907 1.4539 -0.2674
O 0.0742 1.1062 1.0968
C 0.1761 -0.3184 1.2636
C -1.0297 -0.7778 2.0573
O -2.2372 -0.4087 1.4252
C 0.2781 -0.8938 -0.1406
H 0.6238 0.1082 -4.5973
H 2.0354 0.2534 -0.6220
H 0.8960 2.3568 -0.3064
H -0.6632 1.6383 -0.7686
H 1.0839 -0.5325 1.8373
H -0.9748 -0.3595 3.0658
H -1.0288 -1.8643 2.1370
H -2.1988 0.5464 1.3219
H -0.7180 -1.0516 -0.5536
H 0.8314 -1.8293 -0.1700

19
C#C[C@H]1CO[C@@H](CO)C1 conformer 2, 0.40 kJ/mol
C 2.7035 2.3043 0.7448
C 1.8471 1.7159 0.1338
C 0.8183 0.9724 -0.5796
C 1.1263 -0.5153 -0.7370
O -0.1204 -1.0893 -1.0892
C -1.1569 -0.3911 -0.3752
C -1.6678 -1.2861 0.7317
O -2.1807 -2.4964 0.2207
C -0.5339 0.9083 0.1459
H 3.4550 2.8313 1.2778
H 0.6792 1.4004 -1.5734
H 1.5031 -0.9192 0.2084
H 1.8373 -0.7340 -1.5291
H -1.9575 -0.2146 -1.0934
H -2.4795 -0.7933 1.2672
H -0.8534 -1.4712 1.4425
H -1.5059 -2.8482 -0.3669
H -1.1526 1.7797 -0.0504
H -0.3614 0.8465 1.2215

19
C#C[C@H]1CO[C@@H](CO)C1 conformer 3, 9.58 kJ/mol
C -1.2015 1.5746 -3.0913
C -0.4820 1.2601 -2.1768
C 0.3611 0.8871 -1.0495
C 0.0376 1.6443 0.2367
O 0.6291 0.8742 1.2724
C 0.7347 -0.4921 0.8542
C -0.0236 -1.3557 1.8358
O 0.1206 -2.6998 1.4018
C 0.1868 -0.5574 -0.5690
H -1.8297 1.8496 -3.9014
H 1.4084 1.0616 -1.3044
H 0.4606 2.6456 0.2694
H -1.0472 1.7084 0.3663
H 1.7905 -0.7722 0.8766
H -1.0733 -1.0468 1.8411
H 0.3870 -1.2116 2.8374
H -0.2914 -3.2751 2.0468
H -0.8740 -0.8116 -0.5581
H 0.7062 -1.2831 -1.1877

19
C#C[C@H]1CO[C@@H](CO)C1 conformer 4, 10.56 kJ/mol
C -0.8446 -1.2853 3.3314
C -0.9241 -0.7286 2.2652
C -0.9876 -0.0469 0.9803
C -0.2869 1.3098 0.9658
O -0.0959 1.6038 -0.4104
C -0.0154 0.3807 -1.1527
C 1.3287 0.3213 -1.8516
O 1.4711 -0.8707 -2.6072
C -0.2392 -0.7533 -0.1550
H -0.7844 -1.7768 4.2702
H -2.0315 0.0967 0.6950
H -0.8758 2.1096 1.4080
H 0.6713 1.2379 1.4887
H -0.8127 0.3981 -1.9034
H 1.4615 1.2102 -2.4714
H 2.1196 0.3103 -1.1029
H 0.9197 -0.8012 -3.3880
H 0.7161 -1.1271 0.2157
H -0.7899 -1.5885 -0.5777

C[S@](=O)c1cc(-c2ccco2)n[nH]1

1: C1-S2-C4-C5 -72°; C5-C6-C7-C8 -179° | 0.00
2: C1-S2-C4-C5 -72°; C5-C6-C7-C8 1° | 7.43
3: C1-S2-C4-C5 53°; C5-C6-C7-C8 179° | 13.93
4: C1-S2-C4-C5 81°; C5-C6-C7-C8 8° | 20.51

CC(=O)O[N@]1C[C@H]1C(F)(F)F

1: C1-C2-O4-N5 -173°; C2-O4-N5-C6 -86°; C6-C7-C8-F9 146° | 0.00
2: C1-C2-O4-N5 -176°; C2-O4-N5-C6 -84°; C6-C7-C8-F9 147° | 0.34
3: C1-C2-O4-N5 171°; C2-O4-N5-C6 151°; C6-C7-C8-F9 29° | 1.55
4: C1-C2-O4-N5 0°; C2-O4-N5-C6 -171°; C6-C7-C8-F9 -98° | 5.34

17
CC(=O)O[N@]1C[C@H]1C(F)(F)F conformer 1, 0.00 kJ/mol
C -1.1454 0.7575 -2.8661
C -1.3015 0.4249 -1.4124
O -2.2925 0.5353 -0.7519
O -0.1067 -0.0146 -0.9184
N -0.2424 -0.4961 0.4313
C -0.1100 0.6212 1.3798
C 1.0433 -0.2499 1.0817
C 1.4831 -1.3264 2.0245
F 1.9590 -2.3833 1.3647
F 0.4925 -1.7464 2.8081
F 2.4633 -0.8710 2.8138
H -0.4262 1.5654 -2.9845
H -0.7686 -0.1075 -3.4064
H -2.1084 1.0595 -3.2613
H -0.0927 1.6125 0.9549
H -0.6817 0.4810 2.2834
H 1.8350 0.1378 0.4587

17
CC(=O)O[N@]1C[C@H]1C(F)(F)F conformer 2, 0.34 kJ/mol
C 1.2978 0.1708 2.8904
C 0.2000 -0.2081 1.9409
O -0.6950 -0.9719 2.1564
O 0.3925 0.4172 0.7434
N -0.6880 0.1511 -0.1706
C -0.4575 -1.1268 -0.8633
C -0.0961 0.1502 -1.5080
C -0.9501 0.7627 -2.5741
F -0.9142 2.0949 -2.5193
F -2.2226 0.3839 -2.4805
F -0.5030 0.3981 -3.7818
H 2.1001 -0.5600 2.8014
H 1.6956 1.1548 2.6644
H 0.9095 0.1352 3.9027
H -1.3707 -1.6339 -1.1316
H 0.3537 -1.7350 -0.4955
H 0.9479 0.4169 -1.5751

17
CC(=O)O[N@]1C[C@H]1C(F)(F)F conformer 3, 1.55 kJ/mol
C -2.4067 -1.0264 -1.6499
C -1.1263 -1.0005 -0.8703
O -0.1787 -1.7144 -1.0183
O -1.1861 -0.0045 0.0638
N -0.0688 -0.0574 0.9707
C 0.1743 1.3179 1.4221
C 1.0444 0.7105 0.3974
C 2.4140 0.2087 0.7376
F 2.4950 -0.1994 2.0037
F 3.3066 1.1965 0.5729
F 2.7839 -0.7981 -0.0452
H -2.2842 -1.6804 -2.5056
H -3.2047 -1.4012 -1.0119
H -2.6782 -0.0242 -1.9716
H -0.5297 2.0629 1.0863
H 0.5096 1.3787 2.4456
H 0.9354 1.0312 -0.6273

17
CC(=O)O[N@]1C[C@H]1C(F)(F)F conformer 4, 5.34 kJ/mol
C -1.2009 1.3454 1.5951
C -1.8745 0.0589 1.2282
O -2.7816 -0.4489 1.8179
O -1.4146 -0.6094 0.1168
N -0.3246 0.0572 -0.5426
C -0.0931 -0.6370 -1.8102
C 0.7831 -0.9002 -0.6514
C 2.1453 -0.2926 -0.5353
F 3.0781 -1.1563 -0.9449
F 2.4220 0.0269 0.7327
F 2.2652 0.8155 -1.2657
H -1.2821 2.0602 0.7804
H -1.6831 1.7244 2.4888
H -0.1405 1.1842 1.7755
H 0.2438 0.0109 -2.6041
H -0.8041 -1.4081 -2.0630
H 0.6615 -1.8312 -0.1181

CC(=O)O[N@]1C[C@@H]1C(F)(F)F

1: C1-C2-O4-N5 176°; C2-O4-N5-C6 168°; C6-C7-C8-F9 108° | 0.00
2: C1-C2-O4-N5 180°; C2-O4-N5-C6 170°; C6-C7-C8-F9 -134° | 0.26
3: C1-C2-O4-N5 -3°; C2-O4-N5-C6 179°; C6-C7-C8-F9 -131° | 8.28

17
CC(=O)O[N@]1C[C@@H]1C(F)(F)F conformer 1, 0.00 kJ/mol
C -1.7653 0.8272 -1.9753
C -0.3868 0.3632 -1.6130
O 0.6432 0.7172 -2.1014
O -0.4786 -0.5382 -0.5845
N 0.8117 -1.0763 -0.2524
C 0.6831 -1.7923 1.0172
C 1.3351 -0.4657 0.9839
C 0.6640 0.7140 1.6285
F 1.3359 1.0376 2.7404
F -0.6017 0.4900 1.9816
F 0.6735 1.7849 0.8324
H -2.1739 1.4152 -1.1556
H -2.4208 -0.0242 -2.1394
H -1.7038 1.4375 -2.8688
H -0.3085 -1.8319 1.4420
H 1.2821 -2.6868 1.0812
H 2.4109 -0.3714 0.9832

17
CC(=O)O[N@]1C[C@@H]1C(F)(F)F conformer 2, 0.26 kJ/mol
C -2.6414 -0.7342 0.3305
C -1.4372 -0.0745 0.9325
O -1.0960 -0.1193 2.0753
O -0.7382 0.5687 -0.0551
N 0.4252 1.2246 0.4766
C 1.2403 1.6643 -0.6564
C 1.6486 0.4787 0.1262
C 1.5913 -0.8884 -0.4928
F 1.0239 -1.7773 0.3265
F 0.9323 -0.9339 -1.6502
F 2.8413 -1.3059 -0.7301
H -2.3567 -1.7380 0.0182
H -3.4131 -0.8107 1.0890
H -3.0023 -0.1907 -0.5370
H 0.8294 1.4796 -1.6375
H 1.7383 2.6081 -0.5004
H 2.4142 0.5488 0.8845

17
CC(=O)O[N@]1C[C@@H]1C(F)(F)F conformer 3, 8.28 kJ/mol
C -1.5579 1.0693 1.4494
C -1.7634 0.8366 -0.0156
O -2.8189 0.7895 -0.5738
O -0.6459 0.6551 -0.7969
N 0.5901 0.7840 -0.0707
C 1.6702 0.5365 -1.0267
C 1.3104 -0.5087 -0.0479
C 0.6344 -1.7794 -0.4785
F -0.4348 -2.0356 0.2841
F 0.2425 -1.7842 -1.7461
F 1.4888 -2.7977 -0.3158
H -0.9608 1.9632 1.6101
H -2.5359 1.1741 1.9048
H -1.0239 0.2330 1.8952
H 1.3517 0.3753 -2.0455
H 2.5542 1.1351 -0.8738
H 1.8990 -0.6461 0.8476

C[C@H](N=O)c1ccccc1

1: C1-C2-N3-O4 115°; C1-C2-C5-C6 -124° | 0.00
2: C1-C2-N3-O4 -9°; C1-C2-C5-C6 -116° | 1.42

19
C[C@H](N=O)c1ccccc1 conformer 1, 0.00 kJ/mol
C 0.8634 -1.3311 1.9119
C 0.5003 -1.4187 0.4364
N 1.7831 -1.6940 -0.2947
O 1.8008 -2.7678 -0.8415
C -0.0715 -0.1457 -0.1238
C -1.3184 -0.1595 -0.7449
C -1.8583 1.0082 -1.2741
C -1.1468 2.1993 -1.1980
C 0.1050 2.2184 -0.5907
C 0.6402 1.0532 -0.0555
H 1.6177 -0.5638 2.0760
H 1.2556 -2.2834 2.2657
H -0.0210 -1.0758 2.4921
H -0.1721 -2.2559 0.2440
H -1.8694 -1.0884 -0.8121
H -2.8296 0.9850 -1.7476
H -1.5621 3.1065 -1.6131
H 0.6661 3.1404 -0.5369
H 1.6173 1.0732 0.4068

19
C[C@H](N=O)c1ccccc1 conformer 2, 1.42 kJ/mol
C 1.6887 -1.5506 0.8811
C 0.4501 -1.5278 0.0116
N 0.7045 -1.9346 -1.4194
O 1.8715 -2.0579 -1.6929
C -0.2278 -0.1823 -0.0562
C -1.5160 -0.0066 0.4413
C -2.1309 1.2397 0.3871
C -1.4633 2.3201 -0.1770
C -0.1794 2.1501 -0.6850
C 0.4352 0.9058 -0.6242
H 1.4112 -1.2982 1.9028
H 2.4238 -0.8279 0.5341
H 2.1526 -2.5350 0.8717
H -0.2845 -2.2628 0.3478
H -2.0390 -0.8487 0.8753
H -3.1292 1.3640 0.7820
H -1.9408 3.2884 -0.2230
H 0.3409 2.9853 -1.1319
H 1.4325 0.7789 -1.0254